## Bond lengths and angles, calculated (gas phase, atoms numbered as in the SMILES, hydrogens last)

### Fc1ccc(CCCc2cc[nH]c2)c(/N=C\[C@H]2CCCOC2)c1

{"bond": "F1-C2", "length_angstrom": 1.346}
{"bond": "C2:C3", "length_angstrom": 1.381}
{"bond": "C3:C4", "length_angstrom": 1.391}
{"bond": "C4:C5", "length_angstrom": 1.394}
{"bond": "C5-C6", "length_angstrom": 1.503}
{"bond": "C6-C7", "length_angstrom": 1.527}
{"bond": "C7-C8", "length_angstrom": 1.530}
{"bond": "C8-C9", "length_angstrom": 1.498}
{"bond": "C9:C10", "length_angstrom": 1.427}
{"bond": "C10:C11", "length_angstrom": 1.374}
{"bond": "C11:N12", "length_angstrom": 1.367}
{"bond": "N12:C13", "length_angstrom": 1.372}
{"bond": "C5:C14", "length_angstrom": 1.405}
{"bond": "C14-N15", "length_angstrom": 1.415}
{"bond": "N15=C16", "length_angstrom": 1.273}
{"bond": "C16-C17", "length_angstrom": 1.499}
{"bond": "C17-C18", "length_angstrom": 1.534}
{"bond": "C18-C19", "length_angstrom": 1.524}
{"bond": "C19-C20", "length_angstrom": 1.518}
{"bond": "C20-O21", "length_angstrom": 1.417}
{"bond": "O21-C22", "length_angstrom": 1.413}
{"bond": "C14:C23", "length_angstrom": 1.394}
{"bond": "C23:C2", "length_angstrom": 1.381}
{"bond": "C13:C9", "length_angstrom": 1.375}
{"bond": "C22-C17", "length_angstrom": 1.528}
{"bond": "C3-H24", "length_angstrom": 1.079}
{"bond": "C4-H25", "length_angstrom": 1.082}
{"bond": "C6-H26", "length_angstrom": 1.092}
{"bond": "C6-H27", "length_angstrom": 1.092}
{"bond": "C7-H28", "length_angstrom": 1.092}
{"bond": "C7-H29", "length_angstrom": 1.092}
{"bond": "C8-H30", "length_angstrom": 1.093}
{"bond": "C8-H31", "length_angstrom": 1.092}
{"bond": "C10-H32", "length_angstrom": 1.077}
{"bond": "C11-H33", "length_angstrom": 1.075}
{"bond": "N12-H34", "length_angstrom": 1.002}
{"bond": "C13-H35", "length_angstrom": 1.076}
{"bond": "C16-H36", "length_angstrom": 1.091}
{"bond": "C17-H37", "length_angstrom": 1.092}
{"bond": "C18-H38", "length_angstrom": 1.090}
{"bond": "C18-H39", "length_angstrom": 1.095}
{"bond": "C19-H40", "length_angstrom": 1.092}
{"bond": "C19-H41", "length_angstrom": 1.091}
{"bond": "C20-H42", "length_angstrom": 1.088}
{"bond": "C20-H43", "length_angstrom": 1.099}
{"bond": "C22-H44", "length_angstrom": 1.100}
{"bond": "C22-H45", "length_angstrom": 1.089}
{"bond": "C23-H46", "length_angstrom": 1.080}

{"angle": "F1-C2-C3", "value_degrees": 119.1}
{"angle": "F1-C2-C23", "value_degrees": 118.5}
{"angle": "C3-C2-C23", "value_degrees": 122.4}
{"angle": "C2-C3-C4", "value_degrees": 117.7}
{"angle": "C3-C4-C5", "value_degrees": 122.4}
{"angle": "C4-C5-C6", "value_degrees": 120.8}
{"angle": "C4-C5-C14", "value_degrees": 117.9}
{"angle": "C6-C5-C14", "value_degrees": 121.3}
{"angle": "C5-C6-C7", "value_degrees": 113.6}
{"angle": "C6-C7-C8", "value_degrees": 111.9}
{"angle": "C7-C8-C9", "value_degrees": 113.0}
{"angle": "C8-C9-C10", "value_degrees": 126.6}
{"angle": "C8-C9-C13", "value_degrees": 126.9}
{"angle": "C10-C9-C13", "value_degrees": 106.6}

### NS(=O)(=O)[C@]12CNCC[C@H]1COCO2

{"bond": "N1-S2", "length_angstrom": 1.641}
{"bond": "S2=O3", "length_angstrom": 1.433}
{"bond": "S2=O4", "length_angstrom": 1.431}
{"bond": "S2-C5", "length_angstrom": 1.840}
{"bond": "C5-C6", "length_angstrom": 1.530}
{"bond": "C6-N7", "length_angstrom": 1.450}
{"bond": "N7-C8", "length_angstrom": 1.454}
{"bond": "C8-C9", "length_angstrom": 1.514}
{"bond": "C9-C10", "length_angstrom": 1.533}
{"bond": "C10-C11", "length_angstrom": 1.526}
{"bond": "C11-O12", "length_angstrom": 1.423}
{"bond": "O12-C13", "length_angstrom": 1.389}
{"bond": "C13-O14", "length_angstrom": 1.425}
{"bond": "C10-C5", "length_angstrom": 1.545}
{"bond": "O14-C5", "length_angstrom": 1.403}
{"bond": "N1-H15", "length_angstrom": 1.009}
{"bond": "N1-H16", "length_angstrom": 1.009}
{"bond": "C6-H17", "length_angstrom": 1.087}
{"bond": "C6-H18", "length_angstrom": 1.099}
{"bond": "N7-H19", "length_angstrom": 1.010}
{"bond": "C8-H20", "length_angstrom": 1.089}
{"bond": "C8-H21", "length_angstrom": 1.102}
{"bond": "C9-H22", "length_angstrom": 1.092}
{"bond": "C9-H23", "length_angstrom": 1.090}
{"bond": "C10-H24", "length_angstrom": 1.093}
{"bond": "C11-H25", "length_angstrom": 1.091}
{"bond": "C11-H26", "length_angstrom": 1.088}
{"bond": "C13-H27", "length_angstrom": 1.091}
{"bond": "C13-H28", "length_angstrom": 1.085}

{"angle": "N1-S2-O3", "value_degrees": 108.5}
{"angle": "N1-S2-O4", "value_degrees": 106.9}
{"angle": "N1-S2-C5", "value_degrees": 102.6}
{"angle": "O3-S2-O4", "value_degrees": 120.6}
{"angle": "O3-S2-C5", "value_degrees": 108.2}
{"angle": "O4-S2-C5", "value_degrees": 108.5}
{"angle": "S2-C5-C6", "value_degrees": 106.2}
{"angle": "S2-C5-C10", "value_degrees": 108.1}
{"angle": "S2-C5-O14", "value_degrees": 108.9}
{"angle": "C6-C5-C10", "value_degrees": 112.5}
{"angle": "C6-C5-O14", "value_degrees": 107.3}
{"angle": "C10-C5-O14", "value_degrees": 113.5}
{"angle": "C5-C6-N7", "value_degrees": 110.5}
{"angle": "C6-N7-C8", "value_degrees": 110.6}

### NS(=O)(=O)[C@]12CNCC[C@@H]1COCO2

{"bond": "N1-S2", "length_angstrom": 1.634}
{"bond": "S2=O3", "length_angstrom": 1.428}
{"bond": "S2=O4", "length_angstrom": 1.431}
{"bond": "S2-C5", "length_angstrom": 1.843}
{"bond": "C5-C6", "length_angstrom": 1.538}
{"bond": "C6-N7", "length_angstrom": 1.451}
{"bond": "N7-C8", "length_angstrom": 1.460}
{"bond": "C8-C9", "length_angstrom": 1.533}
{"bond": "C9-C10", "length_angstrom": 1.521}
{"bond": "C10-C11", "length_angstrom": 1.515}
{"bond": "C11-O12", "length_angstrom": 1.429}
{"bond": "O12-C13", "length_angstrom": 1.387}
{"bond": "C13-O14", "length_angstrom": 1.435}
{"bond": "C10-C5", "length_angstrom": 1.531}
{"bond": "O14-C5", "length_angstrom": 1.413}
{"bond": "N1-H15", "length_angstrom": 1.009}
{"bond": "N1-H16", "length_angstrom": 1.010}
{"bond": "C6-H17", "length_angstrom": 1.090}
{"bond": "C6-H18", "length_angstrom": 1.093}
{"bond": "N7-H19", "length_angstrom": 1.011}
{"bond": "C8-H20", "length_angstrom": 1.094}
{"bond": "C8-H21", "length_angstrom": 1.089}
{"bond": "C9-H22", "length_angstrom": 1.092}
{"bond": "C9-H23", "length_angstrom": 1.091}
{"bond": "C10-H24", "length_angstrom": 1.098}
{"bond": "C11-H25", "length_angstrom": 1.088}
{"bond": "C11-H26", "length_angstrom": 1.091}
{"bond": "C13-H27", "length_angstrom": 1.092}
{"bond": "C13-H28", "length_angstrom": 1.085}

{"angle": "N1-S2-O3", "value_degrees": 106.8}
{"angle": "N1-S2-O4", "value_degrees": 105.8}
{"angle": "N1-S2-C5", "value_degrees": 104.5}
{"angle": "O3-S2-O4", "value_degrees": 120.4}
{"angle": "O3-S2-C5", "value_degrees": 108.0}
{"angle": "O4-S2-C5", "value_degrees": 110.2}
{"angle": "S2-C5-C6", "value_degrees": 108.7}
{"angle": "S2-C5-C10", "value_degrees": 114.8}
{"angle": "S2-C5-O14", "value_degrees": 106.7}
{"angle": "C6-C5-C10", "value_degrees": 107.4}
{"angle": "C6-C5-O14", "value_degrees": 108.6}
{"angle": "C10-C5-O14", "value_degrees": 110.5}
{"angle": "C5-C6-N7", "value_degrees": 114.5}
{"angle": "C6-N7-C8", "value_degrees": 113.9}

### OC[C@H](CCCl)C1CCC1

{"bond": "O1-C2", "length_angstrom": 1.423}
{"bond": "C2-C3", "length_angstrom": 1.523}
{"bond": "C3-C4", "length_angstrom": 1.527}
{"bond": "C4-C5", "length_angstrom": 1.513}
{"bond": "C5-Cl6", "length_angstrom": 1.794}
{"bond": "C3-C7", "length_angstrom": 1.517}
{"bond": "C7-C8", "length_angstrom": 1.547}
{"bond": "C8-C9", "length_angstrom": 1.544}
{"bond": "C9-C10", "length_angstrom": 1.544}
{"bond": "C10-C7", "length_angstrom": 1.547}
{"bond": "O1-H11", "length_angstrom": 0.959}
{"bond": "C2-H12", "length_angstrom": 1.089}
{"bond": "C2-H13", "length_angstrom": 1.094}
{"bond": "C3-H14", "length_angstrom": 1.095}
{"bond": "C4-H15", "length_angstrom": 1.091}
{"bond": "C4-H16", "length_angstrom": 1.093}
{"bond": "C5-H17", "length_angstrom": 1.086}
{"bond": "C5-H18", "length_angstrom": 1.085}
{"bond": "C7-H19", "length_angstrom": 1.095}
{"bond": "C8-H20", "length_angstrom": 1.088}
{"bond": "C8-H21", "length_angstrom": 1.091}
{"bond": "C9-H22", "length_angstrom": 1.089}
{"bond": "C9-H23", "length_angstrom": 1.087}
{"bond": "C10-H24", "length_angstrom": 1.088}
{"bond": "C10-H25", "length_angstrom": 1.091}

{"angle": "O1-C2-C3", "value_degrees": 113.3}
{"angle": "C2-C3-C4", "value_degrees": 112.6}
{"angle": "C2-C3-C7", "value_degrees": 111.4}
{"angle": "C4-C3-C7", "value_degrees": 110.0}
{"angle": "C3-C4-C5", "value_degrees": 115.2}
{"angle": "C4-C5-Cl6", "value_degrees": 111.7}
{"angle": "C3-C7-C8", "value_degrees": 119.0}
{"angle": "C3-C7-C10", "value_degrees": 118.7}
{"angle": "C8-C7-C10", "value_degrees": 88.1}
{"angle": "C7-C8-C9", "value_degrees": 88.3}
{"angle": "C8-C9-C10", "value_degrees": 88.3}
{"angle": "C9-C10-C7", "value_degrees": 88.3}

### O=C(N[C@H]1NCCO1)[C@H]1C[C@H]2CCCCC[C@@H]2CCS1

{"bond": "O1=C2", "length_angstrom": 1.227}
{"bond": "C2-N3", "length_angstrom": 1.343}
{"bond": "N3-C4", "length_angstrom": 1.466}
{"bond": "C4-N5", "length_angstrom": 1.438}
{"bond": "N5-C6", "length_angstrom": 1.458}
{"bond": "C6-C7", "length_angstrom": 1.518}
{"bond": "C7-O8", "length_angstrom": 1.438}
{"bond": "C2-C9", "length_angstrom": 1.529}
{"bond": "C9-C10", "length_angstrom": 1.530}
{"bond": "C10-C11", "length_angstrom": 1.541}
{"bond": "C11-C12", "length_angstrom": 1.537}
{"bond": "C12-C13", "length_angstrom": 1.529}
{"bond": "C13-C14", "length_angstrom": 1.523}
{"bond": "C14-C15", "length_angstrom": 1.525}
{"bond": "C15-C16", "length_angstrom": 1.531}
{"bond": "C16-C17", "length_angstrom": 1.535}
{"bond": "C17-C18", "length_angstrom": 1.531}
{"bond": "C18-C19", "length_angstrom": 1.525}
{"bond": "C19-S20", "length_angstrom": 1.812}
{"bond": "O8-C4", "length_angstrom": 1.399}
{"bond": "S20-C9", "length_angstrom": 1.817}
{"bond": "C17-C11", "length_angstrom": 1.542}
{"bond": "N3-H21", "length_angstrom": 1.008}
{"bond": "C4-H22", "length_angstrom": 1.088}
{"bond": "N5-H23", "length_angstrom": 1.012}
{"bond": "C6-H24", "length_angstrom": 1.095}
{"bond": "C6-H25", "length_angstrom": 1.087}
{"bond": "C7-H26", "length_angstrom": 1.089}
{"bond": "C7-H27", "length_angstrom": 1.087}
{"bond": "C9-H28", "length_angstrom": 1.092}
{"bond": "C10-H29", "length_angstrom": 1.089}
{"bond": "C10-H30", "length_angstrom": 1.092}
{"bond": "C11-H31", "length_angstrom": 1.096}
{"bond": "C12-H32", "length_angstrom": 1.095}
{"bond": "C12-H33", "length_angstrom": 1.092}
{"bond": "C13-H34", "length_angstrom": 1.095}
{"bond": "C13-H35", "length_angstrom": 1.092}
{"bond": "C14-H36", "length_angstrom": 1.094}
{"bond": "C14-H37", "length_angstrom": 1.092}
{"bond": "C15-H38", "length_angstrom": 1.091}
{"bond": "C15-H39", "length_angstrom": 1.094}
{"bond": "C16-H40", "length_angstrom": 1.092}
{"bond": "C16-H41", "length_angstrom": 1.092}
{"bond": "C17-H42", "length_angstrom": 1.097}
{"bond": "C18-H43", "length_angstrom": 1.094}
{"bond": "C18-H44", "length_angstrom": 1.094}
{"bond": "C19-H45", "length_angstrom": 1.090}
{"bond": "C19-H46", "length_angstrom": 1.090}

{"angle": "O1-C2-N3", "value_degrees": 122.7}
{"angle": "O1-C2-C9", "value_degrees": 119.4}
{"angle": "N3-C2-C9", "value_degrees": 118.0}
{"angle": "C2-N3-C4", "value_degrees": 121.8}
{"angle": "N3-C4-N5", "value_degrees": 114.3}
{"angle": "N3-C4-O8", "value_degrees": 106.5}
{"angle": "N5-C4-O8", "value_degrees": 105.7}
{"angle": "C4-N5-C6", "value_degrees": 103.8}
{"angle": "N5-C6-C7", "value_degrees": 99.4}
{"angle": "C6-C7-O8", "value_degrees": 104.4}
{"angle": "C7-O8-C4", "value_degrees": 108.4}
{"angle": "C2-C9-C10", "value_degrees": 108.1}
{"angle": "C2-C9-S20", "value_degrees": 115.5}
{"angle": "C10-C9-S20", "value_degrees": 113.7}

### CC(=O)OC/C=C/c1cccc(O)c1

{"bond": "C1-C2", "length_angstrom": 1.499}
{"bond": "C2=O3", "length_angstrom": 1.205}
{"bond": "C2-O4", "length_angstrom": 1.345}
{"bond": "O4-C5", "length_angstrom": 1.445}
{"bond": "C5-C6", "length_angstrom": 1.490}
{"bond": "C6=C7", "length_angstrom": 1.337}
{"bond": "C7-C8", "length_angstrom": 1.467}
{"bond": "C8:C9", "length_angstrom": 1.395}
{"bond": "C9:C10", "length_angstrom": 1.392}
{"bond": "C10:C11", "length_angstrom": 1.386}
{"bond": "C11:C12", "length_angstrom": 1.394}
{"bond": "C12-O13", "length_angstrom": 1.364}
{"bond": "C12:C14", "length_angstrom": 1.386}
{"bond": "C14:C8", "length_angstrom": 1.400}
{"bond": "C1-H15", "length_angstrom": 1.088}
{"bond": "C1-H16", "length_angstrom": 1.084}
{"bond": "C1-H17", "length_angstrom": 1.087}
{"bond": "C5-H18", "length_angstrom": 1.086}
{"bond": "C5-H19", "length_angstrom": 1.089}
{"bond": "C6-H20", "length_angstrom": 1.082}
{"bond": "C7-H21", "length_angstrom": 1.086}
{"bond": "C9-H22", "length_angstrom": 1.081}
{"bond": "C10-H23", "length_angstrom": 1.081}
{"bond": "C11-H24", "length_angstrom": 1.080}
{"bond": "O13-H25", "length_angstrom": 0.960}
{"bond": "C14-H26", "length_angstrom": 1.083}

{"angle": "C1-C2-O3", "value_degrees": 125.5}
{"angle": "C1-C2-O4", "value_degrees": 111.0}
{"angle": "O3-C2-O4", "value_degrees": 123.6}
{"angle": "C2-O4-C5", "value_degrees": 115.2}
{"angle": "O4-C5-C6", "value_degrees": 111.6}
{"angle": "C5-C6-C7", "value_degrees": 122.5}
{"angle": "C6-C7-C8", "value_degrees": 126.4}
{"angle": "C7-C8-C9", "value_degrees": 118.9}
{"angle": "C7-C8-C14", "value_degrees": 122.2}
{"angle": "C9-C8-C14", "value_degrees": 118.9}
{"angle": "C8-C9-C10", "value_degrees": 120.4}
{"angle": "C9-C10-C11", "value_degrees": 120.7}
{"angle": "C10-C11-C12", "value_degrees": 119.1}
{"angle": "C11-C12-O13", "value_degrees": 117.0}